A distorted molecule: calculated positions (Å), relaxed positions (Å), forces (eV/Å, ±0.009) and work on the way back, half of force times distance (eV); atoms in the order of the SMILES, hydrogens last

# CC#Cc1cccc(CC(N)=O)c1

Positions:
C1 3.188 3.442 1.410
C2 2.102 2.485 1.231
C3 1.202 1.691 1.084
C4 0.139 0.752 0.906
C5 -1.118 0.983 1.475
C6 -2.141 0.061 1.296
C7 -1.924 -1.092 0.549
C8 -0.677 -1.341 -0.025
C9 -0.453 -2.566 -0.864
C10 -0.775 -2.439 -2.350
N11 -1.000 -1.186 -2.814
O12 -0.796 -3.420 -3.068
C13 0.346 -0.414 0.160
H14 3.598 3.372 2.416
H15 2.832 4.459 1.257
H16 3.990 3.250 0.700
H17 -1.259 1.771 1.987
H18 -3.109 0.239 1.742
H19 -2.725 -1.808 0.413
H20 -1.049 -3.402 -0.502
H21 0.590 -2.880 -0.813
H22 -1.036 -0.395 -2.200
H23 -1.223 -1.077 -3.785
H24 1.320 -0.593 -0.274

Relaxed positions:
C1 3.188 3.442 1.410
C2 2.102 2.485 1.231
C3 1.202 1.691 1.084
C4 0.139 0.752 0.906
C5 -1.118 0.983 1.475
C6 -2.141 0.061 1.296
C7 -1.924 -1.092 0.549
C8 -0.677 -1.341 -0.025
C9 -0.453 -2.566 -0.864
C10 -0.775 -2.439 -2.350
N11 -1.000 -1.186 -2.814
O12 -0.796 -3.420 -3.068
C13 0.346 -0.414 0.160
H14 3.598 3.372 2.416
H15 2.832 4.459 1.257
H16 3.990 3.250 0.700
H17 -1.279 1.878 2.057
H18 -3.109 0.239 1.742
H19 -2.725 -1.808 0.413
H20 -1.049 -3.402 -0.502
H21 0.590 -2.880 -0.813
H22 -1.036 -0.395 -2.200
H23 -1.223 -1.077 -3.785
H24 1.320 -0.593 -0.274

Forces:
C1 0.008 0.006 0.006
C2 -0.046 -0.034 -0.007
C3 0.027 0.040 0.014
C4 -0.042 -0.123 -0.064
C5 1.008 -5.446 -3.537
C6 0.059 -0.080 -0.072
C7 -0.048 -0.004 0.027
C8 -0.011 0.003 -0.002
C9 0.007 0.010 -0.012
C10 0.004 -0.003 0.018
N11 -0.001 -0.014 -0.003
O12 0.000 0.004 -0.007
C13 0.019 0.031 0.020
H14 0.003 0.001 -0.008
H15 0.000 -0.002 0.001
H16 0.003 0.001 0.006
H17 -1.020 5.611 3.638
H18 0.004 0.008 0.000
H19 0.011 0.003 -0.004
H20 -0.008 -0.009 0.003
H21 0.004 -0.005 -0.002
H22 0.005 0.005 0.012
H23 -0.008 0.005 -0.014
H24 0.018 -0.007 -0.013

Work:
C1 0.000
C2 0.000
C3 0.000
C4 0.000
C5 0.000
C6 0.000
C7 0.000
C8 0.000
C9 0.000
C10 0.000
N11 0.000
O12 0.000
C13 0.000
H14 0.000
H15 0.000
H16 0.000
H17 0.438
H18 0.000
H19 0.000
H20 0.000
H21 0.000
H22 0.000
H23 0.000
H24 0.000

Sum of the work: 0.438 eV. Energy above the relaxed shape: 0.388 eV